Electron affinities of radicals, calculated (isolated molecules, 298.15 K, ±0.5 kcal/mol):

radical	anion	electron affinity (kcal/mol)
C1=CC2=C(CCNC2)[N]1	c1cc2c([n-]1)CCNC2	47.9
c1cc2c([nH]1)CC[N]C2	c1cc2c([nH]1)CC[N-]C2	19.4